Calculated positions (Å) and forces (kJ/mol/Å, ±0.9), one bond to hydrogen stretched or pressed. Atoms in the order of the SMILES, hydrogens last

| molecule | bond | relaxed length (Å) | length (Å) | force on H, away from its neighbour (kJ/mol/Å) | energy above the relaxed shape (kJ/mol) |
| --- | --- | --- | --- | --- | --- |
| C=C[C@H](CN)C[C@@H](C=C)CO | C4–H17 | 1.091 | 1.004 | 351.4 | 14.0 |

C=C[C@H](CN)C[C@@H](C=C)CO:

atom x y z Fx Fy Fz
C1 -1.748 -0.750 3.115 0.3 1.8 0.2
C2 -1.800 -0.204 1.900 4.3 0.2 0.1
C3 -0.600 0.174 1.084 -0.6 -5.3 -5.0
C4 -0.540 1.694 0.853 8.9 -148.8 -295.6
N5 -1.593 2.285 0.036 -2.3 -0.9 -3.6
C6 -0.592 -0.622 -0.225 -2.7 0.6 -1.1
C7 0.592 -0.327 -1.146 1.0 -3.3 -1.6
C8 1.901 -0.584 -0.464 1.5 -1.2 1.0
C9 2.942 0.250 -0.474 -0.8 -2.0 0.7
C10 0.499 -1.196 -2.401 0.9 2.3 2.2
O11 1.485 -0.874 -3.361 1.8 -0.9 0.9
H12 -2.647 -1.000 3.659 -0.7 -0.8 0.7
H13 -0.801 -0.957 3.596 -0.3 -0.4 -0.4
H14 -2.770 -0.021 1.450 -2.2 0.0 -1.3
H15 0.294 -0.091 1.657 -0.4 0.3 -0.1
H16 0.418 1.945 0.395 0.2 -3.4 -5.9
H17 -0.555 2.148 1.748 -7.4 158.6 313.5
H18 -2.503 2.128 0.449 1.2 0.2 -1.0
H19 -1.611 1.880 -0.889 -1.5 0.1 -1.9
H20 -0.595 -1.688 0.019 0.1 -1.8 0.3
H21 -1.522 -0.434 -0.771 1.7 -0.1 1.5
H22 0.568 0.714 -1.476 -0.2 2.1 -0.5
H23 1.994 -1.545 0.036 -0.1 1.4 -0.4
H24 3.873 -0.004 0.012 -0.2 0.0 -0.2
H25 2.878 1.214 -0.961 0.1 1.3 -0.8
H26 0.558 -2.252 -2.116 0.0 -1.4 0.1
H27 -0.462 -1.036 -2.889 -1.4 0.4 -0.8
H28 2.336 -0.885 -2.913 -1.7 0.8 -1.0